A distorted molecule, calculated forces (hartree/bohr, ±0.00018) and positions (bohr). Atoms in the order of the SMILES, hydrogens last

COCCCCc1ccc(C#N)cc1:

Energy above the relaxed shape: 0.0221 hartree

29
forces, positions
C -0.0489 -0.0373 -0.0101 0.784 -2.014 8.752
O 0.0263 0.0128 -0.0044 0.873 -2.573 6.151
C -0.0443 0.0356 0.0157 -1.363 -3.462 5.133
C -0.0184 -0.0190 -0.0050 -1.164 -3.776 2.324
C -0.0018 0.0064 0.0086 -0.586 -1.380 0.880
C 0.0061 -0.0098 0.0087 -0.350 -1.835 -1.953
C -0.0211 0.0121 -0.0245 0.110 0.541 -3.345
C 0.0349 0.0119 0.0056 2.521 1.448 -3.653
C -0.1084 -0.0197 0.0016 3.126 3.693 -4.936
C -0.0076 -0.0298 0.0100 1.054 5.061 -5.966
C 0.0085 0.0290 -0.0147 1.484 7.300 -7.367
N -0.0058 -0.0192 0.0113 1.919 9.147 -8.502
C 0.0323 0.0226 -0.0072 -1.490 4.099 -5.745
C 0.0284 -0.0099 0.0163 -1.933 1.883 -4.505
H -0.0041 0.0021 -0.0018 -0.600 -0.561 9.199
H 0.0007 0.0112 0.0021 0.251 -3.794 9.733
H 0.0430 0.0131 0.0083 2.528 -1.458 9.396
H 0.0192 -0.0181 -0.0066 -2.955 -2.022 5.584
H -0.0014 -0.0114 0.0010 -1.936 -5.180 6.079
H 0.0100 -0.0074 -0.0085 0.300 -5.162 2.067
H 0.0215 0.0144 0.0093 -2.976 -4.710 1.609
H 0.0056 -0.0010 -0.0036 -2.125 -0.028 1.268
H -0.0066 -0.0027 -0.0016 1.175 -0.528 1.595
H -0.0092 -0.0030 -0.0033 -2.043 -2.735 -2.636
H -0.0017 0.0039 0.0016 1.188 -3.184 -2.306
H -0.0092 -0.0016 -0.0035 4.126 0.481 -2.769
H 0.0694 0.0231 -0.0059 4.872 4.375 -5.104
H -0.0029 -0.0019 -0.0011 -2.975 5.222 -6.571
H -0.0143 -0.0063 0.0015 -3.800 1.175 -4.342